Conformers, computed (gas phase, atoms numbered as in the SMILES, hydrogens last, from a machine-learned potential, ±0.1 kcal/mol)

C=C[C@@H](CC(=O)O)C[C@H](Cl)C=C

conformer,shape,ΔE (kcal/mol)
1,C1-C2-C3-C4 116°; C2-C3-C4-C5 -58°; C3-C4-C5-O6 121°; C4-C5-O7-H19 179°; C2-C3-C8-C9 62°,0.00
2,C1-C2-C3-C4 -10°; C2-C3-C4-C5 -60°; C3-C4-C5-O6 133°; C4-C5-O7-H19 -179°; C2-C3-C8-C9 174°,1.23
3,C1-C2-C3-C4 -15°; C2-C3-C4-C5 -60°; C3-C4-C5-O6 131°; C4-C5-O7-H19 -179°; C2-C3-C8-C9 57°,1.32
4,C1-C2-C3-C4 -9°; C2-C3-C4-C5 -65°; C3-C4-C5-O6 -37°; C4-C5-O7-H19 177°; C2-C3-C8-C9 175°,1.35
5,C1-C2-C3-C4 117°; C2-C3-C4-C5 -58°; C3-C4-C5-O6 120°; C4-C5-O7-H19 179°; C2-C3-C8-C9 60°,1.65

O=C(O)n1c(Br)nc(C(F)F)c1F

conformer,shape,ΔE (kcal/mol)
1,O1-C2-O3-H14 0°; O1-C2-N4-C5 2°; N7-C8-C9-F10 121°,0.00
2,O1-C2-O3-H14 0°; O1-C2-N4-C5 -1°; N7-C8-C9-F10 60°,0.51
3,O1-C2-O3-H14 -3°; O1-C2-N4-C5 157°; N7-C8-C9-F10 120°,0.93
4,O1-C2-O3-H14 180°; O1-C2-N4-C5 0°; N7-C8-C9-F10 122°,3.12
5,O1-C2-O3-H14 -180°; O1-C2-N4-C5 180°; N7-C8-C9-F10 59°,3.70

15
O=C(O)n1c(Br)nc(C(F)F)c1F conformer 1, 0.00 kcal/mol
O -0.976 -2.919 -1.179
C -0.495 -1.841 -1.351
O -0.067 -1.358 -2.517
N -0.297 -0.890 -0.327
C -0.577 -1.042 1.033
Br -1.290 -2.569 1.798
N -0.277 0.012 1.716
C 0.227 0.935 0.815
C 0.673 2.280 1.260
F 1.978 2.485 0.946
F -0.033 3.255 0.630
C 0.221 0.400 -0.425
F 0.597 0.912 -1.566
H -0.230 -2.053 -3.167
H 0.547 2.394 2.334

15
O=C(O)n1c(Br)nc(C(F)F)c1F conformer 2, 0.51 kcal/mol
O -2.726 -0.941 -1.602
C -1.613 -0.514 -1.621
O -0.925 -0.188 -2.717
N -0.834 -0.279 -0.471
C -1.203 -0.480 0.864
Br -2.863 -1.093 1.407
N -0.260 -0.181 1.690
C 0.812 0.244 0.920
C 2.099 0.691 1.505
F 2.658 -0.301 2.240
F 1.901 1.739 2.341
C 0.476 0.190 -0.384
F 1.178 0.497 -1.447
H -1.511 -0.377 -3.461
H 2.811 0.993 0.737

15
O=C(O)n1c(Br)nc(C(F)F)c1F conformer 3, 0.93 kcal/mol
O -0.283 0.718 2.859
C 0.611 0.749 2.071
O 1.872 1.086 2.328
N 0.449 0.396 0.711
C 1.168 0.726 -0.439
Br 2.671 1.810 -0.480
N 0.626 0.243 -1.507
C -0.500 -0.455 -1.100
C -1.360 -1.163 -2.081
F -1.406 -2.494 -1.813
F -2.639 -0.712 -2.016
C -0.621 -0.356 0.242
F -1.494 -0.874 1.061
H 1.895 1.347 3.258
H -0.988 -1.023 -3.094

15
O=C(O)n1c(Br)nc(C(F)F)c1F conformer 4, 3.12 kcal/mol
O 1.809 2.267 -1.760
C 0.759 1.926 -1.328
O -0.362 2.616 -1.509
N 0.607 0.721 -0.563
C 1.601 -0.193 -0.214
Br 3.384 -0.043 -0.678
N 1.140 -1.182 0.484
C -0.218 -0.963 0.633
C -1.081 -1.911 1.384
F -1.698 -1.281 2.416
F -2.064 -2.397 0.584
C -0.540 0.184 0.002
F -1.710 0.794 -0.127
H -1.129 2.203 -1.097
H -0.498 -2.742 1.773

NS(=O)(=O)c1cnoc1

conformer,shape,ΔE (kcal/mol)
1,H10-N1-S2-O3 -119°; N1-S2-C5-C6 -69°,0.00
2,H10-N1-S2-O3 -177°; N1-S2-C5-C6 -78°,0.52

13
NS(=O)(=O)c1cnoc1 conformer 1, 0.00 kcal/mol
N -1.582 -0.472 1.273
S -1.239 0.398 -0.072
O -1.901 -0.182 -1.192
O -1.401 1.766 0.290
C 0.454 0.107 -0.311
C 1.566 0.533 0.464
N 2.693 0.148 -0.067
O 2.344 -0.551 -1.228
C 1.017 -0.557 -1.348
H -2.061 0.095 1.957
H -2.062 -1.335 1.062
H 1.574 1.105 1.376
H 0.598 -1.055 -2.204

13
NS(=O)(=O)c1cnoc1 conformer 2, 0.52 kcal/mol
N -0.890 -1.030 -1.734
S -1.175 0.208 -0.718
O -1.107 1.393 -1.501
O -2.319 -0.167 0.039
C 0.160 0.286 0.397
C 0.426 -0.514 1.542
N 1.515 -0.134 2.150
O 1.999 0.952 1.414
C 1.179 1.181 0.388
H -0.959 -1.944 -1.314
H -0.096 -0.901 -2.343
H -0.148 -1.335 1.939
H 1.416 2.006 -0.260

C=C/C=C(/F)C(=O)S(C)(=O)=O

conformer,shape,ΔE (kcal/mol)
1,C1-C2-C3-C4 -180°; C3-C4-C6-O7 0°; C4-C6-S8-C9 -180°,0.00
2,C1-C2-C3-C4 178°; C3-C4-C6-O7 178°; C4-C6-S8-C9 -177°,1.44
3,C1-C2-C3-C4 -179°; C3-C4-C6-O7 -7°; C4-C6-S8-C9 64°,3.03
4,C1-C2-C3-C4 34°; C3-C4-C6-O7 -24°; C4-C6-S8-C9 -171°,5.19
5,C1-C2-C3-C4 48°; C3-C4-C6-O7 -156°; C4-C6-S8-C9 139°,5.54

18
C=C/C=C(/F)C(=O)S(C)(=O)=O conformer 1, 0.00 kcal/mol
C 1.834 0.826 3.308
C 1.276 0.620 2.106
C 0.131 -0.251 1.962
C -0.518 -0.547 0.824
F -1.569 -1.376 0.869
C -0.215 -0.061 -0.530
O 0.676 0.696 -0.826
S -1.317 -0.690 -1.867
C -0.615 0.106 -3.274
O -2.626 -0.156 -1.639
O -1.100 -2.101 -1.979
H 2.687 1.476 3.424
H 1.445 0.345 4.196
H 1.669 1.102 1.225
H -0.257 -0.721 2.859
H 0.415 -0.212 -3.395
H -1.226 -0.237 -4.106
H -0.689 1.182 -3.157

18
C=C/C=C(/F)C(=O)S(C)(=O)=O conformer 2, 1.44 kcal/mol
C 2.351 -1.037 -2.194
C 1.415 -0.560 -1.361
C 0.238 0.085 -1.896
C -0.841 0.610 -1.288
F -1.772 1.165 -2.081
C -1.260 0.714 0.120
O -2.279 1.265 0.452
S -0.255 -0.027 1.469
C -1.267 0.325 2.866
O -0.214 -1.445 1.265
O 0.964 0.720 1.577
H 3.239 -1.519 -1.814
H 2.243 -0.957 -3.267
H 1.553 -0.652 -0.297
H 0.205 0.175 -2.977
H -2.225 -0.170 2.753
H -0.709 -0.090 3.703
H -1.384 1.398 2.970

18
C=C/C=C(/F)C(=O)S(C)(=O)=O conformer 3, 3.03 kcal/mol
C 0.646 0.146 -3.826
C 0.733 0.135 -2.489
C -0.460 0.146 -1.673
C -0.520 0.154 -0.332
F -1.732 0.166 0.257
C 0.606 0.155 0.617
O 1.761 0.028 0.314
S 0.235 0.493 2.414
C -0.793 -0.842 2.942
O -0.515 1.714 2.441
O 1.487 0.377 3.089
H -0.315 0.159 -4.324
H 1.530 0.145 -4.445
H 1.693 0.122 -1.996
H -1.415 0.162 -2.186
H -0.957 -0.667 4.004
H -0.253 -1.773 2.796
H -1.731 -0.820 2.399

18
C=C/C=C(/F)C(=O)S(C)(=O)=O conformer 4, 5.19 kcal/mol
C -2.958 0.626 -0.050
C -2.704 -0.614 -0.485
C -1.529 -1.093 -1.197
C -0.237 -0.739 -1.108
F 0.651 -1.389 -1.877
C 0.416 0.180 -0.164
O -0.105 1.079 0.445
S 2.208 -0.157 0.134
C 2.521 0.934 1.483
O 2.320 -1.508 0.594
O 2.939 0.302 -1.007
H -2.263 1.438 -0.185
H -3.896 0.837 0.442
H -3.471 -1.369 -0.358
H -1.696 -1.917 -1.882
H 2.348 1.957 1.170
H 3.570 0.772 1.721
H 1.888 0.662 2.322

C=C/C=C(\F)C(=O)S(C)(=O)=O

conformer,shape,ΔE (kcal/mol)
1,C1-C2-C3-C4 -180°; C3-C4-C6-O7 -180°; C4-C6-S8-C9 180°,0.00
2,C1-C2-C3-C4 180°; C3-C4-C6-O7 0°; C4-C6-S8-C9 180°,1.86
3,C1-C2-C3-C4 -1°; C3-C4-C6-O7 180°; C4-C6-S8-C9 180°,2.66

18
C=C/C=C(\F)C(=O)S(C)(=O)=O conformer 1, 0.00 kcal/mol
C -1.040 0.216 3.568
C -1.172 -0.593 2.509
C -0.571 -0.276 1.233
C -0.680 -1.051 0.144
F -1.374 -2.193 0.177
C -0.092 -0.778 -1.169
O -0.212 -1.486 -2.135
S 0.906 0.763 -1.338
C 1.386 0.661 -3.029
O 0.027 1.883 -1.165
O 2.068 0.630 -0.509
H -1.491 -0.025 4.518
H -0.474 1.136 3.500
H -1.739 -1.511 2.583
H 0.001 0.637 1.145
H 1.979 1.559 -3.193
H 0.500 0.661 -3.656
H 1.981 -0.233 -3.183

18
C=C/C=C(\F)C(=O)S(C)(=O)=O conformer 2, 1.86 kcal/mol
C -2.573 1.875 2.642
C -1.374 1.657 2.086
C -1.180 0.687 1.034
C -0.001 0.438 0.449
F 1.112 1.086 0.801
C 0.171 -0.558 -0.620
O -0.713 -1.242 -1.071
S 1.875 -0.738 -1.287
C 1.631 -1.995 -2.498
O 2.207 0.487 -1.949
O 2.695 -1.257 -0.236
H -2.700 2.604 3.428
H -3.448 1.328 2.319
H -0.506 2.212 2.417
H -2.021 0.108 0.675
H 1.273 -2.898 -2.014
H 2.619 -2.150 -2.927
H 0.932 -1.643 -3.249

18
C=C/C=C(\F)C(=O)S(C)(=O)=O conformer 3, 2.66 kcal/mol
C 3.448 -0.131 1.412
C 2.446 -0.960 1.083
C 1.158 -0.590 0.522
C 0.709 0.642 0.234
F 1.448 1.733 0.443
C -0.607 0.957 -0.328
O -0.993 2.070 -0.575
S -1.746 -0.451 -0.677
C -3.145 0.406 -1.315
O -1.163 -1.243 -1.721
O -2.097 -1.059 0.573
H 4.361 -0.536 1.825
H 3.386 0.937 1.283
H 2.581 -2.021 1.240
H 0.470 -1.396 0.311
H -3.865 -0.381 -1.530
H -3.527 1.086 -0.561
H -2.864 0.934 -2.220

C#Cc1cccc(/C=C/C(C)(C)C)c1

conformer,shape,ΔE (kcal/mol)
1,C6-C7-C8-C9 164°; C8-C9-C10-C11 -121°,0.00
2,C6-C7-C8-C9 16°; C8-C9-C10-C11 122°,0.02